## Computed tautomers (isolated molecules, 298.15 K, from a machine-learned potential, ±0.4 kcal/mol)

tautomer A	tautomer B	ΔH (A to B) (kcal/mol)	ΔG (A to B) (kcal/mol)
CC(C)=C(O)C(O)C=O	C=C(C)C(O)C(O)C=O	4.7	5.1
CC(C)C(O)C(=O)C=O	C=C(C)C(O)C(O)C=O	8.3	8.7
C=C(C)C(O)=C(O)CO	C=C(C)C(O)C(O)C=O	-4.6	-4.5
C=C(C)C(O)C(O)=CO	C=C(C)C(O)C(O)C=O	-5.9	-5.7
CCC(=O)C(O)C=O	C=CC(O)C(O)C=O	15.2	15.8
CCC(O)C(=O)C=O	C=CC(O)C(O)C=O	9.3	10.2
CC=C(O)C(=O)CO	C=CC(O)C(O)C=O	13.4	14.1
CCC(=O)C(O)=CO	C=CC(O)C(O)C=O	17.4	17.8
CC(=O)NC(O)=C(O)CO	CC(=O)NC(O)C(O)C=O	-7.4	-7.2
CC(O)=NC(O)C(O)C=O	CC(=O)NC(O)C(O)C=O	-11.2	-12.2
C=C(O)NC(=O)C(O)CO	CC(=O)NC(O)C(O)C=O	-7.5	-8.5
C=C(O)NC(O)C(O)C=O	CC(=O)NC(O)C(O)C=O	-26.6	-27.1
CC(C)(C)C(O)C(O)=CO	CC(C)(C)C(O)C(O)C=O	-6.2	-5.9
CC(C)(C)C(=O)C(O)CO	CC(C)(C)C(O)C(O)C=O	3.3	3.3
CC(C)(C)C(O)=C(O)CO	CC(C)(C)C(O)C(O)C=O	-9.8	-9.6
CC(C)(C)C(O)C(=O)CO	CC(C)(C)C(O)C(O)C=O	2.3	2.6